Electron affinities of radicals, calculated (gas phase, 298.15 K, from a machine-learned potential, ±0.5 kcal/mol)

| radical | anion | electron affinity (kcal/mol) |
| --- | --- | --- |
| [N-]=[N+]=NC(=O)c1ncccc1[O] | [N-]=[N+]=NC(=O)c1ncccc1[O-] | 74.6 |